**Calculated isomers (isolated molecules, 298.15 K)**

**C7H8BF (±1.7 kJ/mol)**

| isomer | relative enthalpy (kJ/mol) |
| --- | --- |
| FCBc1ccccc1 | 37.5 |
| BCc1ccc(F)cc1 | 64.3 |
| CBc1ccc(F)cc1 | 0.0 |

**C16H27NO2 (±1.2 kJ/mol)**

| isomer | relative enthalpy (kJ/mol) |
| --- | --- |
| COC(=O)N1[C@H]2C[C@H]([C@H](C)C3CCCCCC3)C[C@H]21 | 0.0 |
| COC(=O)N1[C@H]2C[C@@H]([C@H](C)C3CCCCCC3)C[C@H]21 | 11.1 |

**C7H10O3S (±0.9 kJ/mol)**

| isomer | relative enthalpy (kJ/mol) |
| --- | --- |
| O=C(O)[C@H]1CCC(=O)[C@@H](S)C1 | 0.5 |
| O=C(O)[C@H]1CCC(=O)[C@H](S)C1 | 0.0 |

**C11H11F3N2O (±3 kJ/mol)**

| isomer | relative enthalpy (kJ/mol) |
| --- | --- |
| CC(=O)N([C@H]1Cc2ccccc2N1)C(F)(F)F | 0.0 |
| CC(C)c1c(OC(F)(F)F)ccc2c[nH]nc12 | 63.7 |
| N#C[C@](O)(CCN)c1ccc(C(F)(F)F)cc1 | 47.4 |
| CC(=O)N[C@H]1CN1c1ccc(C(F)(F)F)cc1 | 87.6 |
| FC(F)(F)[C@H]1COC[C@@H]1/N=C/c1ccccn1 | 107.3 |

**C6H11NOS2 (±1.9 kJ/mol)**

| isomer | relative enthalpy (kJ/mol) |
| --- | --- |
| CS[C@H]1CCN(S)C(=O)C1 | 20.9 |
| CSN1CC[C@H](S)CC1=O | 6.5 |
| CS[C@H]1CC(=O)N(SC)C1 | 13.7 |
| C=CCCSSCC(N)=O | 0.0 |
| NC(=O)CSSCC1CC1 | 24.1 |
| N#CCCSSCCCO | 34.8 |

**C4H4ClF2NO (±1.7 kJ/mol)**

| isomer | relative enthalpy (kJ/mol) |
| --- | --- |
| O=C(CC(F)F)/N=C\Cl | 0.0 |
| N#C[C@](O)(Cl)CC(F)F | 13.4 |

**C6H11N3O2 (±0.9 kJ/mol)**

| isomer | relative enthalpy (kJ/mol) |
| --- | --- |
| CN(C)[C@H]1NC(=O)[C@@H]1C(N)=O | 0.0 |
| CN(C)[C@H]1NC(=O)[C@H]1C(N)=O | 7.3 |

**C10H10ClF6N3O2 (±1.3 kJ/mol)**

| isomer | relative enthalpy (kJ/mol) |
| --- | --- |
| O[C@H]1CC(C(F)(F)F)(C(F)(F)F)C[C@]1(Cl)OCc1cnn[nH]1 | 1.1 |
| O[C@H]1CC(C(F)(F)F)(C(F)(F)F)C[C@@]1(Cl)OCc1cnn[nH]1 | 0.0 |